**Bond dissociation enthalpies, computed (gas phase, 298.15 K, ±2 kJ/mol)**

OCN1CCC(S)CC1:

| bond | radicals formed | bond dissociation enthalpy (kJ/mol) |
| --- | --- | --- |
| C-S | OCN1CC[CH]CC1 + sulfanyl radical, [SH] | 314 |
| C-N | [CH2]O + SC1CC[N]CC1 | 346 |
| S-H | OCN1CCC([S])CC1 + hydrogen atom, [H] | 367 |
| C-O | hydroxyl radical, [OH] + [CH2]N1CCC(S)CC1 | 378 |
| C-H | OCN1[CH]CC(S)CC1 + hydrogen atom, [H] | 383 |
| C-H | OCN1CC[C](S)CC1 + hydrogen atom, [H] | 391 |
| C-H | O[CH]N1CCC(S)CC1 + hydrogen atom, [H] | 405 |
| C-H | OCN1C[CH]C(S)CC1 + hydrogen atom, [H] | 420 |
| O-H | [O]CN1CCC(S)CC1 + hydrogen atom, [H] | 439 |

CCCC(=O)CC(O)CC:

| bond | radicals formed | bond dissociation enthalpy (kJ/mol) |
| --- | --- | --- |
| C-C | ethyl radical, [CH2]C + [CH2]C(=O)CC(O)CC | 349 |
| C-C | [CH2]C(=O)CCC + CC[CH]O | 351 |
| C-C | [CH2]CC + CCC(O)C[C]=O | 356 |
| C-C | CCCC(=O)C[CH]O + ethyl radical, [CH2]C | 359 |
| C-C | CCC[C]=O + [CH2]C(O)CC | 363 |
| C-C | methyl radical, [CH3] + [CH2]CC(=O)CC(O)CC | 378 |
| C-C | [CH2]C(O)CC(=O)CCC + methyl radical, [CH3] | 379 |
| C-H | CC[CH]C(=O)CC(O)CC + hydrogen atom, [H] | 384 |
| C-H | CCCC(=O)C[C](O)CC + hydrogen atom, [H] | 392 |
| C-H | CCCC(=O)[CH]C(O)CC + hydrogen atom, [H] | 394 |
| C-O | CC[CH]CC(=O)CCC + hydroxyl radical, [OH] | 413 |
| C-H | C[CH]CC(=O)CC(O)CC + hydrogen atom, [H] | 414 |
| C-H | C[CH]C(O)CC(=O)CCC + hydrogen atom, [H] | 419 |
| C-H | [CH2]CC(O)CC(=O)CCC + hydrogen atom, [H] | 425 |
| C-H | [CH2]CCC(=O)CC(O)CC + hydrogen atom, [H] | 426 |
| O-H | CCCC(=O)CC([O])CC + hydrogen atom, [H] | 451 |

NCc1c[nH]c2cc(-c3ccccc3)ccc12:

| bond | radicals formed | bond dissociation enthalpy (kJ/mol) |
| --- | --- | --- |
| C-N | amino radical, [NH2] + [CH2]c1c[nH]c2cc(-c3ccccc3)ccc12 | 304 |
| C-H | N[CH]c1c[nH]c2cc(-c3ccccc3)ccc12 + hydrogen atom, [H] | 343 |
| N-H | NCC1=C[N]c2cc(-c3ccccc3)ccc21 + hydrogen atom, [H] | 376 |
| N-H | [NH]Cc1c[nH]c2cc(-c3ccccc3)ccc12 + hydrogen atom, [H] | 419 |
| C-C | [CH2]N + [c]1c[nH]c2cc(-c3ccccc3)ccc12 | 429 |
| C-H | NCc1c[nH]c2cc(-c3[c]cccc3)ccc12 + hydrogen atom, [H] | 470 |
| C-H | NCc1c[nH]c2cc(-c3c[c]ccc3)ccc12 + hydrogen atom, [H] | 470 |
| C-H | NCc1c[nH]c2cc(-c3ccccc3)c[c]c12 + hydrogen atom, [H] | 471 |
| C-H | NCc1c[nH]c2cc(-c3ccccc3)[c]cc12 + hydrogen atom, [H] | 471 |
| C-H | NCc1c[nH]c2cc(-c3cc[c]cc3)ccc12 + hydrogen atom, [H] | 472 |
| C-H | NCc1c[nH]c2[c]c(-c3ccccc3)ccc12 + hydrogen atom, [H] | 474 |
| C-C | NCc1c[nH]c2c[c]ccc12 + phenyl radical, [c]1ccccc1 | 495 |
| C-H | NCc1[c][nH]c2cc(-c3ccccc3)ccc12 + hydrogen atom, [H] | 498 |